Bonds broken and formed (computed, isolated molecules, 298.15 K, bond dissociation enthalpies in kcal/mol, machine-learned potential, ±0.5 kcal/mol):

C=CCC(C)c1ccccc1 + ammonia, N → CC(N)c1ccccc1 + propene, C=CC
Broken: C-C in C=CCC(C)c1ccccc1 62.0, N-H in ammonia, N 107.2
Formed: C-N in CC(N)c1ccccc1 74.4, C-H in propene, C=CC 87.4
ΔH = 169.2 - 161.8 = 7.4 kcal/mol